## Electron affinities of radicals, computed (gas phase, 298.15 K, machine-learned potential, ±2 kJ/mol)

radical: anion; electron affinity (kJ/mol)
- NC(=O)c1cnc([S])nc1: NC(=O)c1cnc([S-])nc1; 303
- [NH]C(=O)c1ncc(C(=O)O)cn1: [NH-]C(=O)c1ncc(C(=O)O)cn1; 304
- [NH]C(=O)c1cnc(S)nc1: [NH-]C(=O)c1cnc(S)nc1; 342
- [NH]C(=O)c1cnc(F)nc1: [NH-]C(=O)c1cnc(F)nc1; 352
- [NH]C(=O)c1cnc(Cl)nc1: [NH-]C(=O)c1cnc(Cl)nc1; 357
- NC(=O)c1ncc(C([O])=O)cn1: NC(=O)c1ncc(C(=O)[O-])cn1; 418